## Heats of reaction, calculated (isolated molecules, 298.15 K, from a machine-learned potential, ±1.1 kcal/mol)

reaction: type; reaction enthalpy (kcal/mol)
C[Si](C)(C)C(=O)c1cc(C(C2CCCC2)S(C)(=O)=O)ncn1 + CO -> COC(O)(c1cc(C(C2CCCC2)S(C)(=O)=O)ncn1)[Si](C)(C)C: addition of methanol to the carbonyl group; -10.4
C[Si](C)(C)C(C(=O)c1cnns1)c1c(F)cnnc1C(F)(F)F + ClCl -> C[Si](C)(C)C(C(=O)c1snnc1Cl)c1c(F)cnnc1C(F)(F)F + Cl: chlorination of the aromatic ring; -25.2
C[Si](C)(C)C(O)Cc1ccnc(N)c1C(=O)O -> C[Si](C)(C)C(O)Cc1ccnc(N)c1 + O=C=O: loss of carbon dioxide; -5.4
C[Si](C)(C)C1(CCO)CCC(NC(=O)NC2CCCOCC2)C1 -> C=CC1([Si](C)(C)C)CCC(NC(=O)NC2CCCOCC2)C1 + O: loss of water; 7.8
C[Si](C)(C)C1(NC(=O)c2nc(S)no2)CC2CCCNC2C1 + ClCl -> C[Si](C)(C)C1(NC(=O)c2nc(S)no2)CC2CC(Cl)CNC2C1 + Cl: chlorination of a saturated carbon; -29.0
C[Si](C)(C)C1(S(=O)(=O)NC=O)CC(NO)CCS1 + ClCl -> C[Si](C)(CCl)C1(S(=O)(=O)NC=O)CC(NO)CCS1 + Cl: chlorination of a saturated carbon; -32.1